A relaxed molecule, calculated positions (Å). Atoms in the order of the SMILES, hydrogens last

## CC/C=C/C=N\CO

atom x y z
C1 -1.120 -1.020 2.233
C2 0.376 -1.271 2.153
C3 1.047 -0.728 0.933
C4 0.455 -0.054 -0.062
C5 1.229 0.423 -1.204
N6 0.803 1.073 -2.216
C7 -0.602 1.404 -2.301
O8 -0.835 2.111 -3.494
H9 -1.341 0.047 2.235
H10 -1.530 -1.447 3.146
H11 -1.643 -1.470 1.390
H12 0.576 -2.345 2.200
H13 0.873 -0.849 3.030
H14 2.117 -0.902 0.860
H15 -0.607 0.145 -0.035
H16 2.293 0.194 -1.186
H17 -0.901 2.031 -1.456
H18 -1.213 0.496 -2.301
H19 0.021 2.161 -3.929

Double bonds: C3=C4, C5=N6